**Geometry (computed, gas phase, Å, at the energy minimum)**

14
CH8N2OSi2
O -0.6035 1.0411 -0.3583
N -0.4059 -1.1981 -0.4844
H 1.5037 -0.7497 1.1332
Si -1.7531 -1.2360 -1.5946
H -1.9065 -2.6710 -1.9020
Si 1.5003 1.6785 1.4420
H 0.0862 -2.0186 -0.1782
H -1.4511 -0.4916 -2.8238
H 0.4148 2.3105 2.2028
N 1.0360 0.0977 0.8641
H -2.9787 -0.7266 -0.9661
H 2.6403 1.3956 2.3349
C -0.0160 0.0237 -0.0077
H 1.9336 2.5445 0.3381

Structure: O=C(N[SiH3])N[SiH3]

26
C8H14N2O2
C -0.5316 2.7099 -2.3064
N 0.4495 -1.8885 1.6147
H -0.1887 3.1019 0.7363
C 1.5290 -0.9680 1.3404
H -1.3492 1.9456 0.1337
H -1.5587 2.9595 -2.0847
H -1.6086 -3.3375 1.9538
O 0.0131 1.0607 2.3206
H -0.1063 -1.7148 2.4338
H 1.1200 0.0893 -0.4372
H -2.1463 -3.0587 0.2840
O 0.3873 -2.5573 -0.5376
C 0.2918 1.0928 1.1315
H -1.1222 -4.4389 0.6506
C -0.1342 1.2620 -2.2307
H 1.3628 2.5200 -1.2049
C -0.2783 2.1523 0.2086
C -0.0996 -2.5846 0.5813
C -1.3230 -3.4015 0.9068
H 1.9234 -0.6252 2.2911
N 1.1223 0.1782 0.5649
H -0.8942 0.5442 -1.9563
C 0.3207 2.2318 -1.1687
H 2.2973 -1.4936 0.7830
H -0.0690 3.3197 -3.0665
H 0.5926 0.9005 -2.9421

Structure: CC(=O)NCNC(=O)CC1CC1